Distorted molecules: computed positions (Å) and forces (eV/Å, ±0.009); atoms in the order of the SMILES, hydrogens last

# OCCOCCCl

Energy above the relaxed shape: 0.147 eV

{"atoms": ["O", "C", "C", "O", "C", "C", "Cl", "H", "H", "H", "H", "H", "H", "H", "H", "H"],
 "positions": [[-2.172, 0.324, -1.71], [-1.29, -0.731, -1.789], [-0.606, -0.998, -0.453], [0.143, 0.172, -0.131], [0.767, 0.04, 1.131], [1.516, 1.315, 1.385], [2.405, 1.252, 2.893], [-1.679, 1.077, -1.326], [-0.513, -0.561, -2.571], [-1.867, -1.643, -2.086], [0.046, -1.887, -0.537], [-1.355, -1.171, 0.325], [1.476, -0.815, 1.108], [0.042, -0.108, 1.936], [0.831, 2.17, 1.365], [2.267, 1.536, 0.552]],
 "forces": [[-0.27, 1.51, 0.385], [0.775, -1.513, -0.301], [0.047, 0.003, -0.508], [-0.142, -0.378, 0.184], [0.501, -0.365, -0.188], [0.871, 1.063, -1.963], [0.059, -0.005, 0.407], [-0.455, -0.643, -0.344], [-0.361, -0.113, 0.463], [0.425, 0.745, 0.24], [-0.106, 0.359, 0.105], [-0.015, -0.051, -0.027], [-0.372, 0.329, 0.141], [-0.096, -0.164, -0.084], [0.1, -0.224, 0.377], [-0.961, -0.554, 1.112]]}

# CC(C)C[C@@H](CC=O)c1ccc(F)cc1

Energy above the relaxed shape: 1.411 eV

{"atoms": ["C", "C", "C", "C", "C", "C", "C", "O", "C", "C", "C", "C", "F", "C", "C", "H", "H", "H", "H", "H", "H", "H", "H", "H", "H", "H", "H", "H", "H", "H", "H", "H"],
 "positions": [[2.933, -1.389, -0.197], [1.436, -1.156, -0.364], [0.733, -2.463, -0.712], [0.866, -0.522, 0.903], [-0.613, -0.127, 0.825], [-1.079, 0.467, 2.162], [-1.02, -0.553, 3.262], [-0.308, -0.382, 4.512], [-0.881, 0.829, -0.313], [-0.267, 2.084, -0.354], [-0.499, 2.966, -1.401], [-1.359, 2.577, -2.413], [-1.586, 3.425, -3.43], [-1.988, 1.349, -2.412], [-1.74, 0.48, -1.352], [3.454, -0.456, 0.019], [3.365, -1.819, -1.1], [3.124, -2.078, 0.628], [1.288, -0.455, -1.191], [1.19, -2.924, -1.587], [0.809, -3.17, 0.116], [-0.323, -2.314, -0.934], [1.451, 0.369, 1.152], [1.008, -1.219, 1.737], [-1.205, -1.028, 0.641], [-2.121, 0.788, 2.063], [-0.478, 1.33, 2.448], [-1.57, -1.492, 3.06], [0.406, 2.38, 0.44], [-0.029, 3.937, -1.44], [-2.651, 1.083, -3.221], [-2.225, -0.488, -1.339]],
 "forces": [[-0.013, 0.032, 0.017], [-0.001, 0.012, -0.024], [0.017, -0.01, 0.015], [0.025, -0.022, 0.012], [0.082, -0.116, -0.062], [0.28, -0.077, 0.725], [3.662, 0.975, 6.379], [-4.363, -1.058, -7.671], [-0.025, 0.052, 0.037], [-0.012, -0.029, -0.011], [-0.012, -0.01, 0.006], [0.016, 0.031, -0.017], [-0.003, -0.015, 0.014], [-0.008, -0.038, 0.019], [0.004, 0.022, -0.017], [-0.001, -0.021, -0.002], [0.006, -0.001, -0.007], [-0.001, -0.001, 0.002], [0.004, -0.005, 0.004], [0.001, -0.002, -0.003], [0.001, 0.004, -0.003], [-0.025, 0.002, -0.009], [-0.005, -0.005, 0.007], [-0.011, 0.023, 0.0], [-0.009, 0.001, -0.007], [-0.012, -0.021, 0.044], [-0.022, 0.01, -0.032], [0.413, 0.256, 0.572], [0.017, 0.01, 0.014], [0.003, 0.007, -0.002], [0.001, 0.003, -0.001], [-0.008, -0.01, 0.001]]}